# Isomers (calculated, isolated molecules, 298.15 K)

## C15H24N4OS (±0.3 kcal/mol)

isomer: relative enthalpy (kcal/mol)
ON[C@@H]1[C@@H]2CCC[C@@H]2CCCS[C@@H]1CNc1ccncn1: 2.2
ON[C@@H]1[C@H]2CCC[C@@H]2CCCS[C@H]1CNc1ccncn1: 2.1
ON[C@@H]1[C@@H]2CCC[C@H]2CCCS[C@H]1CNc1ccncn1: 1.0
ON[C@@H]1[C@@H]2CCC[C@H]2CCCS[C@@H]1CNc1ccncn1: 0.0

## C6H9NO4S2 (±0.6 kcal/mol)

C=C[C@@H](S/C=C\[N+](=O)[O-])S(C)(=O)=O: 112.2
CS(=O)(=O)c1ccc(S(C)(=O)=O)[nH]1: 34.3
CS[C@@H]1C(=O)NC(=O)[C@H]1S(C)(=O)=O: 0.0

## C8H13NO2 (±0.5 kcal/mol)

CC#C[C@@H](CCN)OC(C)=O: 17.1
C=C(/C=C/N(C)C)OC(C)=O: 9.9
C=CCNC(=O)OCC1CC1: 8.4
C=CC/C(O)=C/C(=O)CCN: 0.9
C=CN1CC[C@@H](C(=O)OC)C1: 0.0

## C8H8 (±0.18 kcal/mol)

CC#C/C=C/C#CC: 0.0
CC#C/C=C\C#CC: 0.0

## C9H7F3O3 (±0.2 kcal/mol)

FC(F)(F)O[C@@H]1O[C@@H]1Oc1ccccc1: 1.8
FC(F)(F)O[C@@H]1O[C@H]1Oc1ccccc1: 0.0

## C9H13ClO (±0.5 kcal/mol)

C=C[C@@H](OC/C=C\Cl)C1CC1: 5.7
C=C[C@@H](Cl)OC/C=C\C1CC1: 1.6
C=C(Cl)CO/C=C/C1CCC1: 0.1
C=CC[C@@H](C=C)OC/C=C/Cl: 0.0